**Computed isomers (gas phase, 298.15 K)**

**C10H12FNO3 (±0.7 kcal/mol)**

| isomer | ΔH relative to the lowest isomer listed (kcal/mol) |
| --- | --- |
| N[C@@](O)(CCC(=O)O)c1ccc(F)cc1 | 0.0 |
| CC(=O)NCC(O)(O)c1ccc(F)cc1 | 1.8 |
| NC(=O)C[C@@H](O)[C@@H](O)c1ccc(F)cc1 | 5.0 |
| Nc1ccc(COC(=O)OCCF)cc1 | 14.9 |
| O=C(O)[C@@H](NCCO)c1ccc(F)cc1 | 18.3 |
| COc1cc(C)c(OC/C=N\O)cc1F | 82.3 |
| O=[N+]([O-])c1ccc(C[C@@H](CO)CF)cc1 | 84.0 |
| COC[C@@H](C)c1ccc([N+](=O)[O-])cc1F | 93.4 |

**C18H11F2NO2S (±0.3 kcal/mol)**

| isomer | ΔH relative to the lowest isomer listed (kcal/mol) |
| --- | --- |
| O=Cc1ccccc1Sc1cc(F)c2c(/C=N/O)cccc2c1F | 0.0 |
| O=Cc1ccccc1Sc1cc(F)c2c(/C=N\O)cccc2c1F | 2.0 |

**C13H14 (±0.2 kcal/mol)**

| isomer | ΔH relative to the lowest isomer listed (kcal/mol) |
| --- | --- |
| C#C[C@@H]1CC[C@H]1Cc1ccccc1 | 0.0 |
| C#C[C@@H]1CC[C@@H]1Cc1ccccc1 | 0.6 |